Isomers (calculated, gas phase, 298.15 K)

**C18H21ClO3S2 (±1.4 kJ/mol)**

isomer: relative enthalpy (kJ/mol)
C#CCS[C@@]1(C(=O)Cc2cccc(C(C)C)c2Cl)C[C@H]1S(C)(=O)=O: 0
C#CCS[C@@]1(C(=O)Cc2cccc(C(C)C)c2Cl)C[C@@H]1S(C)(=O)=O: 7

**C13H18BrN5O3 (±1.3 kJ/mol)**

C#C[C@@H]1C[C@@H](NC(=O)Nc2nnon2)[C@H](C(C)(C)Br)[C@H]1CO: 0
C#C[C@@H]1C[C@@H](NC(=O)Nc2nnon2)[C@@H](C(C)(C)Br)[C@H]1CO: 16
C#C[C@@H]1C[C@@H](NC(=O)Nc2nnon2)[C@H](C(C)(C)Br)[C@@H]1CO: 18
C#C[C@@H]1C[C@@H](NC(=O)Nc2nnon2)[C@@H](C(C)(C)Br)[C@@H]1CO: 25

**C15H22N4 (±3 kJ/mol)**

CN[C@@H](N)c1ccc(Cc2cc[nH]c2)cc1N(C)C: 0
c1cc(C[C@@H]2C[C@@H]3[C@H]4CCCC[C@H]4N[C@@H]3C2)nnn1: 64

**C12H13NO3S (±3 kJ/mol)**

COc1ccc([C@@H]2C(=O)NC(=O)[C@H]2SC)cc1: 0
CC(=O)O[C@@H](Cc1ccc(C#N)cc1)[S@@](C)=O: 99
CS(=O)(=O)C[C@@H](CC=O)c1ccc(C#N)cc1: 109
C=CCCOC(=S)Cc1ccc([N+](=O)[O-])cc1: 390
C=C[C@@H](OC)S/C=C/c1ccc([N+](=O)[O-])cc1: 454
C=C[C@@H](O/C=C\SC)c1ccc([N+](=O)[O-])cc1: 459

**C12H18 (±2 kJ/mol)**

CC(C)(C)C1=C[C@@H]2C=CC[C@H]1C2: 0
C=C(C)C1=CCC[C@@H]1C1CCC1: 71
C=C(C)[C@@H]1CCC=C[C@H]1C1CC1: 83
CC#C[C@@H]1C=CCC[C@@H]1C(C)C: 96
C#C[C@@H]1CCC=C[C@@H]1C(C)(C)C: 112
C#CC[C@@H]1CCC=C1C(C)(C)C: 113
C1=C(C2CCC2)[C@@H](C2CC2)CC1: 118
C#CCC1=CCC[C@@H]1C(C)(C)C: 119

**C11H17F2NO (±1 kJ/mol)**

C[C@@H]1[C@@H]2[C@H](C[C@H]1C(F)F)CN(C)[C@H]2C=O: 0
C[C@@H]1[C@H]2[C@@H](C[C@@H]1C(F)F)CN(C)[C@@H]2C=O: 13
C[C@@H]1[C@@H]2[C@@H](C[C@H]1C(F)F)CN(C)[C@H]2C=O: 38
C[C@@H]1[C@@H]2[C@@H](C[C@@H]1C(F)F)CN(C)[C@@H]2C=O: 47